Computed geometry of COC[C@](C)(c1cnccc1/C=N\O)[C@@H](Cl)OC(F)(F)F, C12H14ClF3N2O3 (isolated molecules, Å, at the energy minimum):

Rotational constants (GHz): 0.354, 0.250, 0.214

35
COC[C@](C)(c1cnccc1/C=N\O)[C@@H](Cl)OC(F)(F)F C12H14ClF3N2O3
C -0.73 -0.25 -3.35
O -0.93 0.22 -2.04
C -1.03 -0.84 -1.12
C -1.18 -0.23 0.28
C -2.57 0.42 0.34
C -0.08 0.80 0.61
C -0.39 1.81 1.53
N 0.44 2.76 1.96
C 1.67 2.74 1.45
C 2.10 1.80 0.54
C 1.23 0.80 0.11
C 1.80 -0.23 -0.79
N 2.34 -0.03 -1.93
O 2.26 1.30 -2.34
C -1.08 -1.32 1.35
Cl -2.34 -2.57 1.18
O 0.19 -1.93 1.26
C 0.78 -2.24 2.44
F 0.04 -3.04 3.20
F 1.05 -1.15 3.16
F 1.92 -2.85 2.16
H -0.66 0.62 -4.00
H 0.19 -0.84 -3.42
H -1.57 -0.87 -3.67
H -1.91 -1.45 -1.33
H -0.16 -1.49 -1.19
H -2.88 0.65 1.36
H -2.58 1.33 -0.25
H -3.31 -0.27 -0.06
H -1.38 1.86 1.95
H 2.35 3.52 1.80
H 3.11 1.82 0.15
H 1.85 -1.26 -0.46
H 2.70 1.29 -3.19
H -1.22 -0.88 2.34